A distorted molecule: calculated forces (kcal/mol/Å, ±0.2) and positions (Å); atoms in the order of the SMILES, hydrogens last

COc1ccc([C@@H](CS(C)(=O)=O)N=O)cc1:

Energy above the relaxed shape: 55.3 kcal/mol

atom Fx Fy Fz x y z
C1 -44.0 1.4 -43.5 1.292 3.268 2.786
O2 -51.0 -31.5 28.8 1.488 3.119 1.328
C3 45.7 53.5 5.7 0.611 2.133 0.783
C4 38.5 36.5 -11.8 0.729 2.043 -0.589
C5 -62.5 -65.2 -9.9 0.077 1.110 -1.311
C6 52.2 92.4 68.7 -0.793 0.169 -0.620
C7 -47.9 -42.2 -32.8 -1.501 -0.857 -1.320
C8 -24.7 -0.1 -172.0 -1.147 -2.279 -0.944
S9 40.3 89.5 130.4 0.421 -2.698 -1.593
C10 -38.8 -49.9 -19.6 1.581 -2.028 -0.268
O11 5.6 51.0 -95.6 0.702 -2.011 -2.749
O12 3.7 -148.9 -3.6 0.592 -4.041 -1.492
N13 -30.6 8.7 6.1 -3.004 -0.647 -1.062
O14 40.1 14.1 -17.4 -3.649 -1.492 -0.458
C15 -29.2 -74.0 -158.5 -0.928 0.383 0.882
C16 24.1 15.8 2.9 -0.272 1.353 1.495
H17 12.1 -12.7 14.1 1.535 2.346 3.254
H18 20.7 -8.1 -15.2 0.233 3.539 3.074
H19 27.0 19.5 14.0 1.880 4.096 3.031
H20 -12.8 -12.2 16.1 1.412 2.744 -1.118
H21 3.0 1.5 22.4 0.142 1.044 -2.418
H22 0.4 -10.1 33.7 -1.443 -0.671 -2.447
H23 19.5 29.5 18.6 -1.833 -3.041 -1.487
H24 -2.6 -26.0 135.9 -1.191 -2.481 -0.004
H25 5.3 -4.0 -0.6 2.568 -2.292 -0.614
H26 -0.5 32.6 13.1 1.433 -0.991 -0.283
H27 10.0 18.7 -15.0 1.289 -2.583 0.658
H28 -5.2 3.9 29.2 -1.602 -0.369 1.237
H29 1.7 16.4 55.9 -0.428 1.364 2.507